Calculated positions (Å) and forces (eV/Å, ±0.009), one bond to hydrogen stretched or pressed. Atoms in the order of the SMILES, hydrogens last

| molecule | bond | relaxed length (Å) | length (Å) | force on H, away from its neighbour (eV/Å) | energy above the relaxed shape (eV) |
| --- | --- | --- | --- | --- | --- |
| C[S@](=O)[C@@H](CCO)N=O | C4–H13 | 1.092 | 1.004 | 3.671 | 0.147 |
| CS(=O)(=O)[C@@H]1CC[C@H](F)CC1 | C7–H19 | 1.093 | 1.006 | 3.633 | 0.145 |

C[S@](=O)[C@@H](CCO)N=O

18
positions, forces
C -2.017 1.162 -0.339 -0.018 -0.031 0.026
S -0.357 1.605 0.169 0.041 0.035 0.003
O 0.452 1.724 -1.078 -0.006 0.003 0.001
C 0.089 -0.035 0.937 2.640 2.231 0.635
C 1.406 -0.557 0.402 0.070 0.051 -0.012
C 1.194 -1.473 -0.798 -0.006 -0.026 0.013
O 0.268 -0.944 -1.727 0.002 0.012 0.009
N 0.122 0.126 2.418 0.005 0.068 0.068
O -0.805 0.786 2.829 0.036 -0.039 -0.032
H -1.958 0.295 -0.994 -0.004 0.001 -0.002
H -2.600 0.955 0.558 0.009 0.003 -0.022
H -2.425 2.020 -0.867 0.010 0.000 0.003
H -0.663 -0.675 0.753 -2.771 -2.308 -0.689
H 2.050 0.279 0.125 -0.001 -0.011 0.003
H 1.903 -1.105 1.205 0.002 0.004 -0.003
H 2.156 -1.681 -1.273 -0.017 0.003 0.015
H 0.776 -2.423 -0.464 0.007 0.004 -0.013
H 0.471 -0.002 -1.844 0.001 -0.002 -0.004

CS(=O)(=O)[C@@H]1CC[C@H](F)CC1

24
positions, forces
C 1.551 -0.515 2.342 0.022 0.004 -0.035
S 0.413 -1.625 1.569 -0.004 -0.038 0.010
O -0.671 -1.843 2.486 0.010 0.005 -0.006
O 1.165 -2.742 1.071 -0.007 0.018 0.006
C -0.240 -0.745 0.162 -0.017 0.006 -0.032
C 0.830 -0.423 -0.875 0.066 0.068 0.037
C 0.183 0.206 -2.106 2.033 2.264 1.486
C -0.648 1.419 -1.743 0.072 0.068 0.039
F 0.218 2.407 -1.252 -0.025 0.010 -0.002
C -1.675 1.121 -0.671 0.033 -0.026 -0.006
C -1.032 0.495 0.565 -0.012 0.016 0.014
H 1.942 -1.067 3.193 0.005 -0.010 0.017
H 2.355 -0.272 1.653 -0.018 -0.004 0.011
H 1.028 0.373 2.680 -0.007 0.013 0.006
H -0.926 -1.498 -0.245 0.001 -0.003 0.014
H 1.548 0.286 -0.455 -0.010 -0.022 0.009
H 1.372 -1.327 -1.145 0.004 -0.006 -0.004
H 0.943 0.494 -2.831 0.041 0.054 0.045
H -0.420 -0.463 -2.554 -2.172 -2.427 -1.609
H -1.123 1.842 -2.629 -0.003 -0.002 0.006
H -2.193 2.041 -0.404 -0.014 0.016 0.004
H -2.416 0.437 -1.091 -0.008 -0.001 -0.003
H -1.790 0.233 1.301 0.008 -0.001 -0.006
H -0.361 1.226 1.019 0.000 0.001 -0.002